Distorted molecules: computed positions (bohr), displacements from the relaxed shape (bohr), forces (hartree/bohr, ±0.00018) and work on the way back, half of force times distance (hartree); atoms in the order of the SMILES, hydrogens last

# C=C[C@H](OC/C=C/S(C)(=O)=O)C1CC1

atom x y z dx dy dz Fx Fy Fz work
C1 2.804 1.947 -6.896 -0.011 0.039 -0.159 0.0036 0.0041 0.0049 0.0003
C2 1.404 0.686 -5.269 -0.089 0.295 -0.043 0.1014 -0.1238 -0.0166 0.0224
C3 -0.438 1.476 -3.579 0.240 0.212 0.048 -0.1161 -0.0028 0.0025 0.0142
O4 -0.172 0.950 -1.007 0.033 0.175 0.017 -0.1107 -0.1083 -0.0622 0.0118
C5 1.436 2.156 0.121 -0.240 -0.187 0.120 0.1641 0.1818 -0.0926 0.0422
C6 1.948 1.877 2.540 -0.031 0.065 -0.205 0.0426 -0.0456 0.2204 0.0247
C7 0.759 0.108 4.092 0.179 -0.054 0.071 -0.0368 0.0301 -0.0813 0.0070
S8 1.005 -0.068 7.272 -0.022 0.132 -0.007 -0.0949 -0.1120 0.0357 0.0065
C9 2.292 -3.246 7.420 0.096 0.069 -0.130 -0.0193 -0.0108 0.0299 0.0032
O10 2.830 1.485 8.293 -0.155 -0.009 0.211 0.0555 0.0623 0.0190 0.0026
O11 -1.506 -0.302 8.594 -0.098 -0.167 0.129 0.0552 0.0167 -0.0442 0.0070
C12 -2.996 -0.139 -4.476 0.087 -0.052 -0.136 0.0690 0.0168 0.2361 0.0135
C13 -5.161 -0.262 -2.271 0.059 0.059 0.224 -0.0215 0.0141 -0.0480 0.0056
C14 -3.707 -2.463 -3.094 -0.015 0.151 0.112 0.0501 -0.0185 0.0316 0.0000
H15 4.355 1.285 -8.058 0.011 0.083 -0.165 -0.0086 -0.0051 0.0022 0.0004
H16 2.458 3.879 -6.761 0.079 -0.023 0.111 -0.0001 0.0380 -0.0127 0.0011
H17 2.139 -1.666 -5.071 0.203 -0.061 0.026 -0.0327 0.0680 -0.0028 0.0054
H18 -0.920 3.493 -3.673 0.016 0.185 0.216 0.0040 0.0000 -0.0070 0.0007
H19 1.268 4.467 -0.173 0.097 0.126 0.077 -0.0062 -0.0366 0.0075 0.0023
H20 3.518 2.217 -0.978 0.027 0.157 -0.020 -0.0360 -0.0101 0.0210 0.0015
H21 3.581 2.898 3.782 0.159 0.031 0.039 -0.0404 -0.0131 -0.0465 0.0043
H22 -0.876 -0.960 3.114 0.049 -0.021 -0.073 0.0277 0.0123 0.0270 0.0004
H23 2.618 -3.551 9.512 0.199 0.110 -0.053 -0.0017 0.0040 -0.0228 -0.0007
H24 4.097 -3.248 6.438 0.094 0.193 -0.147 -0.0030 -0.0046 -0.0027 0.0004
H25 0.869 -4.755 6.825 0.046 -0.138 0.071 0.0220 0.0255 0.0010 0.0012
H26 -3.519 0.182 -6.091 0.070 0.005 0.213 -0.0553 0.0305 -0.1736 0.0203
H27 -7.142 -0.206 -3.121 -0.023 -0.040 0.100 0.0291 0.0074 0.0226 -0.0006
H28 -4.697 0.609 -0.451 0.226 0.166 0.177 -0.0068 -0.0039 -0.0127 0.0022
H29 -4.505 -3.724 -4.420 0.052 0.292 -0.011 -0.0116 -0.0229 0.0023 0.0037
H30 -2.343 -3.197 -1.542 0.060 0.139 0.258 -0.0224 0.0066 -0.0379 0.0051

Sum of the work: 0.2090 hartree. Energy above the relaxed shape: 0.2090 hartree

# C=C[C@H](F)S/C=C\[S@](C)=O

atom x y z dx dy dz Fx Fy Fz work
C1 4.858 4.638 -0.054 0.000 0.000 0.000 0.0110 -0.0567 0.0320 0.0000
C2 5.003 2.029 0.392 0.071 -0.108 0.209 -0.0577 0.1165 -0.1710 0.0262
C3 4.203 0.350 -1.870 0.000 0.000 0.000 0.0091 -0.0054 0.0242 0.0000
F4 3.539 1.659 -4.025 0.000 0.000 0.000 0.0037 0.0037 0.0116 0.0000
S5 1.705 -1.799 -0.955 0.000 0.000 0.000 -0.0010 -0.0008 -0.0017 0.0000
C6 -0.531 0.385 0.120 0.000 0.000 0.000 0.0001 -0.0002 0.0003 0.0000
C7 -2.674 -0.251 1.292 0.000 0.000 0.000 0.0002 -0.0001 -0.0003 0.0000
S8 -3.407 -3.415 2.096 0.000 0.000 0.000 0.0000 -0.0002 -0.0002 0.0000
C9 -5.840 -3.817 -0.243 0.000 0.000 0.000 0.0004 0.0000 0.0003 0.0000
O10 -4.688 -3.351 4.581 0.000 0.000 0.000 -0.0001 0.0001 0.0002 0.0000
H11 4.271 5.519 -1.798 0.000 0.000 0.000 -0.0002 -0.0070 -0.0005 0.0000
H12 5.402 5.844 1.498 0.000 0.000 0.000 -0.0004 0.0044 -0.0007 0.0000
H13 5.522 1.248 1.929 0.000 0.000 0.000 0.0364 -0.0542 0.1079 0.0000
H14 5.765 -0.905 -2.357 0.000 0.000 0.000 -0.0010 -0.0005 -0.0020 0.0000
H15 -0.114 2.345 -0.290 0.000 0.000 0.000 0.0000 0.0000 0.0001 0.0000
H16 -4.034 1.145 1.916 0.000 0.000 0.000 -0.0003 0.0003 0.0001 0.0000
H17 -6.609 -5.704 0.018 0.000 0.000 0.000 -0.0001 -0.0001 0.0000 0.0000
H18 -7.295 -2.401 0.074 0.000 0.000 0.000 -0.0002 0.0002 0.0000 0.0000
H19 -5.006 -3.630 -2.114 0.000 0.000 0.000 0.0000 0.0000 -0.0002 0.0000

Sum of the work: 0.0262 hartree. Energy above the relaxed shape: 0.0244 hartree